## Computed deprotonation enthalpies of CCNC(=O)C(CC(C)=O)C(C)=O (gas phase, 298.15 K, machine-learned potential, ±2 kJ/mol)

ion formed	atom	deprotonation enthalpy (kJ/mol)
CCNC(=O)[C-](CC(C)=O)C(C)=O	C	1410.3
CCNC(=O)C([CH-]C(C)=O)C(C)=O	C	1449.9
[CH2-]C(=O)C(CC(C)=O)C(=O)NCC	C	1456.9
[CH2-]C(=O)CC(C(C)=O)C(=O)NCC	C	1457.8
CC[N-]C(=O)C(CC(C)=O)C(C)=O	N	1462.8